Proton affinities, calculated (gas phase, 298.15 K, from a machine-learned potential, ±0.5 kcal/mol):

C=CC(=O)Cc1ccc([N+](=O)[O-])cc1

ion formed: atom | proton affinity (kcal/mol)
C=CC(=[OH+])Cc1ccc([N+](=O)[O-])cc1: O | 199.1

C=CC(=O)Cc1ccccc1

C=CC(=[OH+])Cc1ccccc1: O | 207.5

C=CC(=O)Cc1cccs1

C=CC(=[OH+])Cc1cccs1: O | 206.4

C=CC(=O)Cc1ccncc1

C=CC(=O)Cc1cc[nH+]cc1: N | 227.8
C=CC(=[OH+])Cc1ccncc1: O | 201.3

C=CC=CC(=O)CB(O)O

C=CC=CC(=[OH+])CB(O)O: O | 213.2

C=CC=CC(=O)CC

C=CC=CC(=[OH+])CC: O | 209.6

C=CC=CC(=O)CC=C

C=CC=CC(=[OH+])CC=C: O | 212.6

C=CC=CC(=O)Cc1ccc(C#N)cc1

C=CC=CC(=[OH+])Cc1ccc(C#N)cc1: O | 207.7
C=CC=CC(=O)Cc1ccc(C#[NH+])cc1: N | 198.9